Conformers of CC(C)[C@H]1CCCC[C@](C)(/C=N/[C@@]23CCCC[C@H]2COCN3)C1 (computed, isolated molecules, atoms numbered as in the SMILES, hydrogens last, ±0.004 eV):

conformer: shape | relative energy (eV)
1: C1-C2-C4-C5 -56°; C8-C9-C11-N12 -28°; C11-N12-C13-C14 123° | 0.000
2: C1-C2-C4-C5 164°; C8-C9-C11-N12 107°; C11-N12-C13-C14 126° | 0.005
3: C1-C2-C4-C5 -51°; C8-C9-C11-N12 12°; C11-N12-C13-C14 134° | 0.177
4: C1-C2-C4-C5 165°; C8-C9-C11-N12 -118°; C11-N12-C13-C14 -129°; N12 on C13 axial; N22 on C13 equatorial; C19 on C18 equatorial; N12 on C13 axial; C14 on C13 equatorial; C17 on C18 equatorial | 0.232
5: C1-C2-C4-C5 165°; C8-C9-C11-N12 -125°; C11-N12-C13-C14 -133°; N12 on C13 axial; N22 on C13 equatorial; C19 on C18 equatorial; N12 on C13 axial; C14 on C13 equatorial; C17 on C18 equatorial | 0.236